Effects of one substituent, computed (gas phase, 298.15 K, from a machine-learned potential, ±0.02 eV)

**Bond dissociation enthalpy**

| substituent | molecule | product | bond dissociation enthalpy (eV) |
| --- | --- | --- | --- |
| 2-hydroxyethyl | O=CCCC(Br)CCO | O=CC[CH]C(Br)CCO + [H] | 4.165 |
| H | O=CCCCBr | O=CC[CH]CBr + [H] | 4.220 |
| 4-methoxyphenyl | COc1ccc(C(Br)CCC=O)cc1 | COc1ccc(C(Br)[CH]CC=O)cc1 + [H] | 4.233 |
| carbamoyl | NC(=O)C(Br)CCC=O | NC(=O)C(Br)[CH]CC=O + [H] | 4.254 |
| cyano | N#CC(Br)CCC=O | N#CC(Br)[CH]CC=O + [H] | 4.254 |
| acetamido | CC(=O)NC(Br)CCC=O | CC(=O)NC(Br)[CH]CC=O + [H] | 4.285 |

| substituent | molecule | product | bond dissociation enthalpy (eV) |
| --- | --- | --- | --- |
| vinyl | C=CCNCOC | [CH2]C=C + COC[NH] | 3.023 |
| ethynyl | C#CCNCOC | C#C[CH2] + COC[NH] | 3.103 |
| phenyl | COCNCc1ccccc1 | COC[NH] + [CH2]c1ccccc1 | 3.139 |
| cyano | COCNCC#N | COC[NH] + [CH2]C#N | 3.291 |
| methylthio | COCNCSC | COC[NH] + [CH2]SC | 3.364 |
| formyl | COCNCC=O | COC[NH] + [CH2]C=O | 3.381 |
| dimethylamino | COCNCN(C)C | COC[NH] + [CH2]N(C)C | 3.411 |
| acetyl | COCNCC(C)=O | COC[NH] + [CH2]C(C)=O | 3.430 |
| mercapto | COCNCS | COC[NH] + [CH2]S | 3.464 |
| amino | COCNCN | COC[NH] + [CH2]N | 3.489 |
| carboxy | COCNCC(=O)O | COC[NH] + [CH2]C(=O)O | 3.493 |
| methoxycarbonyl | COCNCC(=O)OC | COC[NH] + [CH2]C(=O)OC | 3.527 |
| acetamido | COCNCNC(C)=O | COC[NH] + [CH2]NC(C)=O | 3.555 |
| cyclopropyl | COCNCC1CC1 | COC[NH] + [CH2]C1CC1 | 3.565 |
| carbamoyl | COCNCC(N)=O | COC[NH] + [CH2]C(N)=O | 3.578 |
| H | CNCOC | [CH3] + COC[NH] | 3.604 |
| methyl | CCNCOC | [CH2]C + COC[NH] | 3.641 |
| ethyl | CCCNCOC | [CH2]CC + COC[NH] | 3.652 |
| isopropyl | COCNCC(C)C | COC[NH] + [CH2]C(C)C | 3.667 |
| methoxy | COCNCOC | [CH2]OC + COC[NH] | 3.672 |
| tert-butyl | COCNCC(C)(C)C | COC[NH] + [CH2]C(C)(C)C | 3.684 |
| benzyl | COCNCCc1ccccc1 | COC[NH] + [CH2]Cc1ccccc1 | 3.713 |
| aminomethyl | COCNCCN | COC[NH] + [CH2]CN | 3.736 |
| trifluoromethyl | COCNCC(F)(F)F | COC[NH] + [CH2]C(F)(F)F | 3.747 |
| chloro | COCNCCl | COC[NH] + [CH2]Cl | 3.751 |
| hydroxymethyl | COCNCCO | COC[NH] + [CH2]CO | 3.787 |
| methylsulfonyl | COCNCS(C)(=O)=O | COC[NH] + [CH2]S(C)(=O)=O | 3.812 |
| bromo | COCNCBr | COC[NH] + [CH2]Br | 3.818 |
| hydroxy | COCNCO | COC[NH] + [CH2]O | 3.836 |
| nitro | COCNC[N+](=O)[O-] | COC[NH] + [CH2][N+](=O)[O-] | 3.854 |
| acetoxy | COCNCOC(C)=O | COC[NH] + [CH2]OC(C)=O | 3.870 |
| fluoro | COCNCF | COC[NH] + [CH2]F | 3.999 |

**Loss of hydrogen from the alcohol**

| substituent | molecule | product | reaction enthalpy (eV) |
| --- | --- | --- | --- |
| ethyl | CCCC(N)CO | CCCC(N)C=O + [H][H] | 0.825 |
| acetamido | CC(=O)NCC(N)CO | CC(=O)NCC(N)C=O + [H][H] | 0.828 |
| H | CC(N)CO | CC(N)C=O + [H][H] | 0.836 |
| methoxy | COCC(N)CO | COCC(N)C=O + [H][H] | 0.847 |
| 4-fluorophenyl | NC(CO)Cc1ccc(F)cc1 | NC(C=O)Cc1ccc(F)cc1 + [H][H] | 0.848 |
| nitro | NC(CO)C[N+](=O)[O-] | NC(C=O)C[N+](=O)[O-] + [H][H] | 0.855 |
| bromo | NC(CO)CBr | NC(C=O)CBr + [H][H] | 0.877 |
| chloro | NC(CO)CCl | NC(C=O)CCl + [H][H] | 0.880 |
| trifluoromethyl | NC(CO)CC(F)(F)F | NC(C=O)CC(F)(F)F + [H][H] | 0.883 |